Calculated positions (pm), a relaxed molecule. Atoms in no particular order

| atom | x (pm) | y (pm) | z (pm) |
| --- | --- | --- | --- |
| H1 | -135.5 | -228.6 | -179.2 |
| H2 | 200.3 | 289.4 | -162.0 |
| H3 | 102.7 | 48.3 | 101.1 |
| H4 | -15.7 | 338.8 | 49.0 |
| C5 | 23.3 | -159.0 | -59.7 |
| H6 | 50.2 | 101.9 | -136.8 |
| H7 | -80.2 | -334.0 | 83.0 |
| C8 | -56.5 | -165.1 | 173.7 |
| C9 | -28.7 | -227.0 | -162.0 |
| H10 | 46.4 | -175.6 | 209.8 |
| C11 | 143.4 | 341.5 | -86.1 |
| H12 | -112.5 | 148.1 | -90.1 |
| H13 | -113.3 | -111.4 | 249.6 |
| C14 | -56.4 | -85.1 | 43.4 |
| C15 | 38.9 | 283.8 | -26.9 |
| H16 | 174.4 | 441.8 | -60.6 |
| H17 | -160.1 | -78.0 | 9.2 |
| C18 | -8.7 | 144.9 | -55.6 |
| H19 | -57.2 | 101.5 | 149.5 |
| O20 | -118.6 | -291.3 | 160.1 |
| H21 | 131.1 | -159.0 | -45.3 |
| C22 | -1.3 | 55.2 | 67.7 |
| H23 | 33.9 | -281.1 | -231.4 |

SMILES: C=CCC[C@@H](C=C)CO